**Torsional profiles, calculated (gas phase, the rest relaxed at each angle, atoms numbered as in the SMILES, hydrogens last, ±0.4 kJ/mol)**

**COc1ccc(N2C=CC=CC2)cc1**

C1-O2-C3-C4 angle (degrees): relative energy (kJ/mol)
- -120: 10
- -60: 10
- 0: 1
- 60: 10
- 120: 10
- 180: 0

**CS/C=C/C=C=O**

C1-S2-C3-C4 angle (degrees): relative energy (kJ/mol)
- -120: 4
- -60: 11
- 0: 0
- 60: 11
- 120: 4
- 180: 7

**CN(C)[C@@H]1CS1**

C1-N2-C4-C5 angle (degrees): relative energy (kJ/mol)
- -120: 22
- -60: 27
- 0: 8
- 60: 9
- 120: 23
- 180: 19

**O=CCP**

O1-C2-C3-P4 angle (degrees): relative energy (kJ/mol)
- -120: 1
- -60: 7
- 0: 8
- 60: 7
- 120: 1
- 180: 12

**C[C@@](N)(C#N)c1ccc(C#N)cc1**

C1-C2-C6-C7 angle (degrees): relative energy (kJ/mol)
- -120: 2
- -60: 5
- 0: 12
- 60: 2
- 120: 5
- 180: 12